# Acidities of COCC1C(=O)NC1c1ccccc1, computed (gas phase, 298.15 K, machine-learned potential, ±0.03 eV)

| ion formed | atom | deprotonation enthalpy (eV) |
| --- | --- | --- |
| COCC1C(=O)[N-]C1c1ccccc1 | N | 15.245 |
| COC[C-]1C(=O)NC1c1ccccc1 | C | 15.813 |